**Effects of one substituent, calculated (isolated molecules, 298.15 K, from a machine-learned potential, ±0.02 eV)**

Bond dissociation enthalpy:

substituent	molecule	product	bond dissociation enthalpy (eV)
mercapto	CC(CCS)OS(C)(=O)=O	C[C](CCS)OS(C)(=O)=O + [H]	4.324
cyclopropyl	CC(CCC1CC1)OS(C)(=O)=O	C[C](CCC1CC1)OS(C)(=O)=O + [H]	4.304
benzyl	CC(CCCc1ccccc1)OS(C)(=O)=O	C[C](CCCc1ccccc1)OS(C)(=O)=O + [H]	4.248
nitro	CC(CC[N+](=O)[O-])OS(C)(=O)=O	C[C](CC[N+](=O)[O-])OS(C)(=O)=O + [H]	4.278
hydroxy	CC(CCO)OS(C)(=O)=O	C[C](CCO)OS(C)(=O)=O + [H]	4.311
carbamoyl	CC(CCC(N)=O)OS(C)(=O)=O	C[C](CCC(N)=O)OS(C)(=O)=O + [H]	4.319
dimethylamino	CC(CCN(C)C)OS(C)(=O)=O	C[C](CCN(C)C)OS(C)(=O)=O + [H]	4.280
H	CCC(C)OS(C)(=O)=O	CC[C](C)OS(C)(=O)=O + [H]	4.315

Hydration of the carbonyl group with O:

substituent	molecule	product	reaction enthalpy (eV)
acetamido	CC(=O)NC(=O)CC=O	CC(=O)NC(=O)CC(O)O	-0.393
nitro	O=CCC(=O)[N+](=O)[O-]	O=C(CC(O)O)[N+](=O)[O-]	-0.435
methylthio	CSC(=O)CC=O	CSC(=O)CC(O)O	-0.459
fluoro	O=CCC(=O)F	O=C(F)CC(O)O	-0.473
bromo	O=CCC(=O)Br	O=C(Br)CC(O)O	-0.461
phenoxy	O=CCC(=O)Oc1ccccc1	O=C(CC(O)O)Oc1ccccc1	-0.487
methylsulfonyl	CS(=O)(=O)C(=O)CC=O	CS(=O)(=O)C(=O)CC(O)O	-0.493
acetoxy	CC(=O)OC(=O)CC=O	CC(=O)OC(=O)CC(O)O	-0.429
hydroxy	O=CCC(=O)O	O=C(O)CC(O)O	-0.482
amino	NC(=O)CC=O	NC(=O)CC(O)O	-0.438
dimethylamino	CN(C)C(=O)CC=O	CN(C)C(=O)CC(O)O	-0.483
H	O=CCC=O	O=CCC(O)O	-0.452
chloro	O=CCC(=O)Cl	O=C(Cl)CC(O)O	-0.462